Computed weakest bonds (isolated molecules, 298.15 K, ±2 kJ/mol)

molecule	weakest bond	bond dissociation enthalpy (kJ/mol)
CC(=O)NCCOO	O-O	202.2
O=C(CCc1ccccc1)OO	O-O	194.0
O=C(OO)c1ccc(O)cc1	O-O	189.7
CC(=O)OOC(=O)CC(C)(C)C	O-O	148.5
CC(=O)OOCc1ccco1	O-O	155.3